Calculated electron affinities of radicals (isolated molecules, 298.15 K, machine-learned potential, ±2 kJ/mol):

| radical | anion | electron affinity (kJ/mol) |
| --- | --- | --- |
| CS(=O)(=O)[C]1COC(N)C1 | CS(=O)(=O)[C-]1COC(N)C1 | 206 |
| CS(=O)(=O)[C]1COC(O)C1 | CS(=O)(=O)[C-]1COC(O)C1 | 223 |
| [CH2]S(=O)(=O)C1COC(N)C1 | [CH2-]S(=O)(=O)C1COC(N)C1 | 232 |
| [CH2]S(=O)(=O)C1COC(O)C1 | [CH2-]S(=O)(=O)C1COC(O)C1 | 267 |
| CS(=O)(=O)C1COC([O])C1 | CS(=O)(=O)C1COC([O-])C1 | 302 |